Computed effects of one substituent (gas phase, 298.15 K, ±0.5 kcal/mol)

Bond dissociation enthalpy

substituent                molecule                      product                                 bond dissociation enthalpy (kcal/mol)
tert-butyl                 CB(C)CC(C)(C)C                [CH2]B(C)CC(C)(C)C + [H]                95.8
formyl                     CB(C)CC=O                     [CH2]B(C)CC=O + [H]                     95.9
cyano                      CB(C)CC#N                     [CH2]B(C)CC#N + [H]                     95.9
dimethylamino              CB(C)CN(C)C                   [CH2]B(C)CN(C)C + [H]                   95.9
2-thienyl                  CB(C)Cc1cccs1                 [CH2]B(C)Cc1cccs1 + [H]                 96.0
dimethylphosphino          CB(C)CP(C)C                   [CH2]B(C)CP(C)C + [H]                   96.0
methylsulfonyl             CB(C)CS(C)(=O)=O              [CH2]B(C)CS(C)(=O)=O + [H]              96.0
isopropyl                  CB(C)CC(C)C                   [CH2]B(C)CC(C)C + [H]                   96.0
hydroxymethyl              CB(C)CCO                      [CH2]B(C)CCO + [H]                      96.0
4-nitrophenyl              CB(C)Cc1ccc([N+](=O)[O-])cc1  [CH2]B(C)Cc1ccc([N+](=O)[O-])cc1 + [H]  96.0
methoxymethyl              COCCB(C)C                     [CH2]B(C)CCOC + [H]                     96.0
4-(trifluoromethyl)phenyl  CB(C)Cc1ccc(C(F)(F)F)cc1      [CH2]B(C)Cc1ccc(C(F)(F)F)cc1 + [H]      96.0
methylsulfinyl             CB(C)CS(C)=O                  [CH2]B(C)CS(C)=O + [H]                  96.1
ethynyl                    C#CCB(C)C                     C#CCB([CH2])C + [H]                     96.1
4-methoxyphenyl            COc1ccc(CB(C)C)cc1            [CH2]B(C)Cc1ccc(OC)cc1 + [H]            96.1
chloromethyl               CB(C)CCCl                     [CH2]B(C)CCCl + [H]                     96.1
2-furyl                    CB(C)Cc1ccco1                 [CH2]B(C)Cc1ccco1 + [H]                 96.1
fluoro                     CB(C)CF                       [CH2]B(C)CF + [H]                       96.1
hydroxy                    CB(C)CO                       [CH2]B(C)CO + [H]                       96.1
cyclobutyl                 CB(C)CC1CCC1                  [CH2]B(C)CC1CCC1 + [H]                  96.2
carboxy                    CB(C)CC(=O)O                  [CH2]B(C)CC(=O)O + [H]                  96.2
difluoromethyl             CB(C)CC(F)F                   [CH2]B(C)CC(F)F + [H]                   96.2
acetyl                     CB(C)CC(C)=O                  [CH2]B(C)CC(C)=O + [H]                  96.2
cyclopropyl                CB(C)CC1CC1                   [CH2]B(C)CC1CC1 + [H]                   96.2
oxiranyl                   CB(C)CC1CO1                   [CH2]B(C)CC1CO1 + [H]                   96.2
ethyl                      CCCB(C)C                      [CH2]B(C)CCC + [H]                      96.2
methyl                     CCB(C)C                       [CH2]B(C)CC + [H]                       96.2
dihydroxyboryl             CB(C)CB(O)O                   [CH2]B(C)CB(O)O + [H]                   96.2
propargyl                  C#CCCB(C)C                    C#CCCB([CH2])C + [H]                    96.2
aminomethyl                CB(C)CCN                      [CH2]B(C)CCN + [H]                      96.3
bromo                      CB(C)CBr                      [CH2]B(C)CBr + [H]                      96.3
cyanomethyl                CB(C)CCC#N                    [CH2]B(C)CCC#N + [H]                    96.3
amino                      CB(C)CN                       [CH2]B(C)CN + [H]                       96.3
benzyl                     CB(C)CCc1ccccc1               [CH2]B(C)CCc1ccccc1 + [H]               96.3
vinyl                      C=CCB(C)C                     [CH2]B(C)CC=C + [H]                     96.3
methoxycarbonyl            COC(=O)CB(C)C                 [CH2]B(C)CC(=O)OC + [H]                 96.3
mercapto                   CB(C)CS                       [CH2]B(C)CS + [H]                       96.4
nitro                      CB(C)C[N+](=O)[O-]            [CH2]B(C)C[N+](=O)[O-] + [H]            96.4
methoxy                    COCB(C)C                      [CH2]B(C)COC + [H]                      96.5
4-fluorophenyl             CB(C)Cc1ccc(F)cc1             [CH2]B(C)Cc1ccc(F)cc1 + [H]             96.7

Loss of hydrogen chloride

substituent       molecule               product                  reaction enthalpy (kcal/mol)
amino             CP(C)C(Cl)CN           CP(C)C=CN + Cl           7.7
ethynyl           C#CCC(Cl)P(C)C         C#CC=CP(C)C + Cl         11.4
trifluoromethoxy  CP(C)C(Cl)COC(F)(F)F   CP(C)C=COC(F)(F)F + Cl   12.2
methyl            CCC(Cl)P(C)C           CC=CP(C)C + Cl           13.8
methylsulfonyl    CP(C)C(Cl)CS(C)(=O)=O  CP(C)C=CS(C)(=O)=O + Cl  14.8
propargyl         C#CCCC(Cl)P(C)C        C#CCC=CP(C)C + Cl        15.2
H                 CC(Cl)P(C)C            C=CP(C)C + Cl            16.9

Proton affinity

substituent      molecule            product                 proton affinity (kcal/mol)
trifluoromethyl  CP(C)COCOCC(F)(F)F  CP(C)C[OH+]COCC(F)(F)F  192.7
fluoro           CP(C)COCOCF         CP(C)C[OH+]COCF         196.9
H                COCOCP(C)C          COC[OH+]CP(C)C          196.9
4-pyridyl        CP(C)COCOCc1ccncc1  CP(C)C[OH+]COCc1ccncc1  200.9
carboxy          CP(C)COCOCC(=O)O    CP(C)C[OH+]COCC(=O)O    209.9
hydroxymethyl    CP(C)COCOCCO        CP(C)C[OH+]COCCO        213.7